# Conformers of COC(=O)N(C(=O)O)c1ccc(C(F)(F)F)cc1 (calculated, gas phase, atoms numbered as in the SMILES, hydrogens last, machine-learned potential, ±0.1 kcal/mol)

| conformer | shape | ΔE (kcal/mol) |
| --- | --- | --- |
| 1 | C1-O2-C3-O4 0°; O2-C3-N5-C6 -179°; C3-N5-C6-O7 179°; N5-C6-O8-H22 0°; C3-N5-C9-C10 -97°; hydrogen bond O8-H···O4 1.66 Å | 0.00 |
| 2 | C1-O2-C3-O4 0°; O2-C3-N5-C6 0°; C3-N5-C6-O7 -180°; N5-C6-O8-H22 0°; C3-N5-C9-C10 -105° | 5.66 |
| 3 | C1-O2-C3-O4 -2°; O2-C3-N5-C6 173°; C3-N5-C6-O7 173°; N5-C6-O8-H22 -180°; C3-N5-C9-C10 -83° | 6.33 |
| 4 | C1-O2-C3-O4 -2°; O2-C3-N5-C6 -9°; C3-N5-C6-O7 -4°; N5-C6-O8-H22 179°; C3-N5-C9-C10 -83° | 6.49 |
| 5 | C1-O2-C3-O4 -1°; O2-C3-N5-C6 173°; C3-N5-C6-O7 -8°; N5-C6-O8-H22 179°; C3-N5-C9-C10 -85° | 6.96 |